Calculated positions (pm), relaxed molecules. Atoms in no particular order

F1: at (296.4, 453.6, -98.3)
H2: at (-173.6, 137.4, 126.1)
H3: at (-152.6, -543.1, 159.6)
C4: at (-1.5, -313.0, -26.5)
H5: at (-179.7, -67.7, 210.4)
H6: at (246.3, 350.2, -261.3)
F7: at (314.5, 236.8, -112.2)
O8: at (-48.0, 288.3, 85.9)
H9: at (18.5, 316.5, -298.0)
H10: at (50.5, -381.9, -91.8)
C11: at (81.4, 327.5, 45.2)
C12: at (-0.7, 314.4, -191.6)
H13: at (-66.5, -566.8, 7.4)
H14: at (101.6, 76.8, 2.5)
C15: at (-141.0, -505.7, 57.9)
H16: at (-102.5, 300.6, -158.4)
H17: at (110.9, -143.6, -94.4)
C18: at (5.6, 55.3, 47.4)
C19: at (98.7, 327.4, -104.3)
H20: at (-241.5, -304.1, 210.1)
C21: at (-101.6, -360.8, 57.6)
C22: at (-165.1, -269.2, 141.9)
H23: at (-236.2, -520.2, 6.8)
C24: at (32.8, -178.3, -27.9)
C25: at (-74.3, 154.9, 87.4)
C26: at (238.8, 342.9, -153.0)
C27: at (-130.8, -134.9, 141.2)
H28: at (157.0, 264.0, 92.1)
H29: at (94.7, 428.8, 83.0)
C30: at (-32.1, -86.3, 54.7)

Bonds of each atom but hydrogen, with their lengths:
F1: C26 136.3
C4: H10 108.2, C21 139.2, C24 139.0
F7: C26 136.6
O8: C11 141.2, C25 136.0
C11: O8 141.2, C19 150.5, H28 109.3, H29 108.9
C12: H9 108.1, H16 108.0, C19 132.9
C15: H3 109.0, H13 108.8, C21 150.2, H23 109.0
C18: H14 108.1, C25 133.8, C30 146.7
C19: C11 150.5, C12 132.9, C26 149.1
C21: C4 139.2, C15 150.2, C22 139.7
C22: H20 108.2, C21 139.7, C27 138.6
C24: C4 139.0, H17 108.3, C30 139.6
C25: H2 108.0, O8 136.0, C18 133.8
C26: F1 136.3, H6 108.8, F7 136.6, C19 149.1
C27: H5 108.1, C22 138.6, C30 139.9
C30: C18 146.7, C24 139.6, C27 139.9

Double bonds: C12=C19, C18=C25
Aromatic bonds: C4:C21, C4:C24, C21:C22, C22:C27, C24:C30, C27:C30

SMILES: C=C(CO/C=C/c1ccc(C)cc1)C(F)F

Atoms in the order of the SMILES: C12, C19, C11, O8, C25, C18, C30, C24, C4, C21, C15, C22, C27, C26, F1, F7

---

H1: at (276.1, 165.1, -40.5)
H2: at (18.4, -72.9, 166.6)
O3: at (-54.3, -22.0, -17.5)
H4: at (260.0, -33.2, 86.2)
C5: at (177.6, 119.6, -33.8)
C6: at (-182.6, -57.7, 12.9)
C7: at (171.4, 7.2, 38.4)
O8: at (72.1, -211.0, 33.9)
C9: at (48.8, -75.8, 61.8)
H10: at (-328.0, -167.4, 110.9)
H11: at (-11.5, 138.0, -239.3)
H12: at (-70.8, 248.9, -32.7)
C13: at (-222.1, -153.6, 96.2)
H14: at (-252.0, 4.5, -41.6)
H15: at (101.8, 335.8, -171.7)
Si16: at (40.0, 210.7, -122.1)
H17: at (108.9, -216.6, -54.8)
H18: at (-153.6, -219.5, 147.1)

Bonds of each atom but hydrogen, with their lengths:
O3: C6 136.6, C9 140.8
C5: H1 108.7, C7 133.7, Si16 187.2
C6: O3 136.6, C13 133.0, H14 108.0
C7: H4 108.5, C5 133.7, C9 149.9
O8: C9 140.0, H17 96.2
C9: H2 109.2, O3 140.8, C7 149.9, O8 140.0
C13: C6 133.0, H10 107.8, H18 107.8
Si16: C5 187.2, H11 147.2, H12 147.4, H15 148.1

Double bonds: C5=C7, C6=C13

SMILES: C=CO[C@@H](O)/C=C\[SiH3]

Atoms in the order of the SMILES: C13, C6, O3, C9, O8, C7, C5, Si16

---

C1: at (-133.5, -84.1, -94.9)
C2: at (117.7, 266.2, 42.7)
H3: at (-29.8, -7.1, -273.7)
C4: at (41.3, 15.2, 66.1)
C5: at (34.8, -95.4, 167.2)
C6: at (82.3, 145.5, 132.7)
H7: at (117.5, -10.5, -8.0)
C8: at (-273.8, -66.0, -145.1)
H9: at (158.7, 231.6, -52.5)
C10: at (230.3, 301.5, 142.3)
H11: at (-357.3, -241.9, -64.9)
C12: at (102.9, -209.6, 158.9)
C13: at (223.6, 156.2, 194.2)
H14: at (293.2, 91.6, 140.5)
O15: at (83.9, -165.0, -191.0)
H16: at (12.7, -229.8, -380.8)
H17: at (-127.5, -177.2, -38.0)
C18: at (-14.4, -225.3, -276.1)
H19: at (-61.8, -313.7, -235.1)
H20: at (7.0, 175.0, 206.5)
H21: at (234.6, 139.0, 301.0)
C22: at (-40.0, -96.6, -212.6)
C23: at (-93.4, 33.1, -4.7)
H24: at (167.4, -229.5, 74.4)
C25: at (-373.3, -151.6, -122.4)
H26: at (40.9, 340.8, 23.4)
H27: at (-90.3, 124.3, -65.1)
H28: at (195.4, 372.0, 217.6)
H29: at (-473.0, -133.5, -160.0)
H30: at (-30.9, -78.3, 252.2)
H31: at (-293.3, 24.0, -202.7)
H32: at (324.9, 336.9, 101.8)
H33: at (-171.5, 48.1, 70.5)
H34: at (94.9, -285.7, 235.3)

Bonds of each atom but hydrogen, with their lengths:
C1: C8 150.1, H17 109.3, C22 150.8, C23 153.2
C2: C6 154.7, H9 109.3, C10 154.4, H26 108.8
C4: C5 150.0, C6 152.0, H7 109.4, C23 153.2
C5: C4 150.0, C12 133.2, H30 108.8
C6: C2 154.7, C4 152.0, C13 154.5, H20 109.5
C8: C1 150.1, C25 133.2, H31 108.6
C10: C2 154.4, C13 154.4, H28 108.9, H32 108.8
C12: C5 133.2, H24 108.2, H34 108.1
C13: C6 154.5, C10 154.4, H14 109.1, H21 108.7
O15: C18 143.3, C22 143.2
C18: O15 143.3, H16 108.2, H19 108.4, C22 145.8
C22: C1 150.8, H3 108.8, O15 143.2, C18 145.8
C23: C1 153.2, C4 153.2, H27 109.4, H33 109.5
C25: C8 133.2, H11 108.2, H29 108.1

Double bonds: C5=C12, C8=C25

SMILES: C=C[C@H](C[C@H](C=C)C1CCC1)[C@@H]1CO1

Atoms in the order of the SMILES: C25, C8, C1, C23, C4, C5, C12, C6, C2, C10, C13, C22, C18, O15

---

H1: at (-71.0, -44.5, -203.5)
O2: at (-150.7, -330.2, 41.7)
H3: at (5.6, 135.4, 154.8)
O4: at (-10.4, 15.8, -159.0)
H5: at (270.0, 331.8, 8.8)
O6: at (-188.8, -200.9, -136.4)
N7: at (228.2, 260.4, 65.9)
H8: at (56.7, -155.4, 32.2)
H9: at (165.1, 158.1, -105.3)
H10: at (-157.1, 54.3, -20.0)
C11: at (-45.7, -118.2, 39.3)
H12: at (-71.5, -115.0, 145.2)
H13: at (-206.7, -388.4, -11.3)
H14: at (192.4, 298.6, 151.9)
C15: at (-52.8, 20.6, -24.3)
C16: at (139.4, 177.4, -2.1)
C17: at (32.9, 117.2, 51.3)
C18: at (-135.5, -217.0, -29.2)

Bonds of each atom but hydrogen, with their lengths:
O2: H13 96.6, C18 134.4
O4: H1 96.4, C15 141.3
O6: C18 120.8
N7: H5 100.5, H14 100.7, C16 139.3
C11: H8 109.2, H12 109.0, C15 152.8, C18 150.1
C15: O4 141.3, H10 109.7, C11 152.8, C17 149.6
C16: N7 139.3, H9 108.1, C17 133.5
C17: H3 108.6, C15 149.6, C16 133.5
C18: O2 134.4, O6 120.8, C11 150.1

Double bonds: O6=C18, C16=C17

SMILES: N/C=C/[C@@H](O)CC(=O)O

Atoms in the order of the SMILES: N7, C16, C17, C15, O4, C11, C18, O6, O2

---

H1: at (-195.3, 223.9, 218.1)
H2: at (-50.2, 323.1, 219.7)
H3: at (117.3, -129.0, 196.5)
C4: at (280.5, -108.2, 64.0)
C5: at (-151.6, -198.8, -200.0)
H6: at (-181.5, 361.3, 105.5)
C7: at (61.1, -3.2, 25.9)
O8: at (-44.8, -84.0, -25.7)
O9: at (70.3, -106.9, -218.2)
O10: at (-0.6, 88.7, 113.8)
H11: at (-171.1, -283.2, -134.2)
H12: at (-136.5, -233.0, -301.7)
C13: at (156.1, -85.9, 105.1)
O14: at (-68.6, 206.8, -65.8)
H15: at (109.2, 48.5, -56.4)
C16: at (-127.7, 281.7, 155.5)
H17: at (-237.3, -131.9, -195.1)
C18: at (-65.0, 192.0, 53.3)
H19: at (348.1, -170.1, 121.1)
H20: at (316.9, -65.8, -28.5)
C21: at (-29.1, -126.0, -153.6)

Bonds of each atom but hydrogen, with their lengths:
C4: C13 132.9, H19 108.0, H20 108.1
C5: H11 108.8, H12 108.4, H17 108.8, C21 149.9
C7: O8 142.8, O10 141.3, C13 148.8, H15 108.4
O8: C7 142.8, C21 135.5
O9: C21 120.1
O10: C7 141.3, C18 135.9
C13: H3 108.2, C4 132.9, C7 148.8
O14: C18 120.1
C16: H1 108.8, H2 108.8, H6 108.3, C18 149.7
C18: O10 135.9, O14 120.1, C16 149.7
C21: C5 149.9, O8 135.5, O9 120.1

Double bonds: C4=C13, O9=C21, O14=C18

SMILES: C=CC(OC(C)=O)OC(C)=O

Atoms in the order of the SMILES: C4, C13, C7, O10, C18, C16, O14, O8, C21, C5, O9

---

H1: at (-293.2, -183.3, -161.7)
N2: at (86.5, 0.7, -22.2)
C3: at (-239.8, -127.2, -86.5)
C4: at (-131.1, -56.7, -116.4)
H5: at (249.8, -114.7, 31.6)
O6: at (272.7, -329.6, 117.8)
H7: at (-185.6, 195.0, -40.2)
N8: at (150.0, -333.6, 117.9)
O9: at (84.3, -429.4, 157.9)
C10: at (75.0, -221.5, 69.6)
C11: at (-78.4, 176.2, -47.1)
H12: at (-93.7, 5.3, 83.7)
H13: at (-48.1, 196.4, -150.1)
C14: at (-56.2, 27.5, -17.0)
H15: at (-28.5, 257.3, 151.9)
H16: at (-278.0, -131.2, 14.9)
H17: at (118.5, 361.9, -95.6)
H18: at (143.2, 413.2, 80.2)
C19: at (91.6, 350.9, 8.7)
C20: at (-3.5, 265.6, 46.6)
H21: at (-92.8, -54.4, -217.8)
H22: at (-31.1, -237.2, 70.6)
H23: at (146.2, 81.6, -24.1)
C24: at (141.8, -112.5, 27.2)

Bonds of each atom but hydrogen, with their lengths:
N2: C14 145.3, H23 100.6, C24 135.3
C3: H1 108.0, C4 133.0, H16 108.4
C4: C3 133.0, C14 150.3, H21 108.4
O6: N8 122.8
N8: O6 122.8, O9 122.9, C10 143.3
O9: N8 122.9
C10: N8 143.3, H22 107.3, C24 134.7
C11: H7 109.1, H13 109.2, C14 153.3, C20 149.6
C14: N2 145.3, C4 150.3, C11 153.3, H12 109.7
C19: H17 108.3, H18 108.0, C20 133.3
C20: C11 149.6, H15 108.5, C19 133.3
C24: N2 135.3, H5 108.1, C10 134.7

Double bonds: C3=C4, N8=O9, C10=C24, C19=C20

SMILES: C=CC[C@@H](C=C)N/C=C/[N+](=O)[O-]

Atoms in the order of the SMILES: C19, C20, C11, C14, C4, C3, N2, C24, C10, N8, O9, O6

---

C1: at (-333.4, -34.4, -240.4)
H2: at (-35.9, 91.8, 160.1)
C3: at (-120.5, -48.0, -50.6)
C4: at (157.2, 19.2, 315.5)
C5: at (-281.5, 89.7, -183.3)
H6: at (331.6, -123.9, 188.8)
C7: at (-170.3, 71.4, -83.3)
C8: at (372.4, 45.0, -81.2)
H9: at (79.2, 76.4, 363.8)
H10: at (240.7, -12.7, 376.3)
O11: at (-20.7, -74.2, 37.3)
H12: at (-132.1, 162.2, -39.0)
H13: at (-158.3, -139.3, -94.3)
H14: at (76.6, 106.6, 22.9)
C15: at (256.6, -92.1, 116.4)
C16: at (-376.0, -136.8, -287.3)
H17: at (418.3, 99.7, -159.8)
C18: at (150.8, -10.0, 185.8)
H19: at (-246.8, 153.5, -264.9)
C20: at (321.3, -18.1, 7.8)
H21: at (-364.3, 143.4, -136.4)
H22: at (210.4, -181.8, 74.8)
H23: at (-414.1, -226.6, -329.0)
C24: at (38.4, 38.9, 100.0)

Bonds of each atom but hydrogen, with their lengths:
C1: C5 146.1, C16 120.4
C3: C7 133.4, O11 135.5, H13 108.0
C4: H9 108.1, H10 108.1, C18 133.1
C5: C1 146.1, C7 150.7, H19 109.2, H21 109.3
C7: C3 133.4, C5 150.7, H12 108.0
C8: H17 106.2, C20 120.5
O11: C3 135.5, C24 142.2
C15: H6 109.0, C18 150.8, C20 146.5, H22 109.1
C16: C1 120.4, H23 106.1
C18: C4 133.1, C15 150.8, C24 149.6
C20: C8 120.5, C15 146.5
C24: H2 109.2, O11 142.2, H14 109.5, C18 149.6

Double bonds: C3=C7, C4=C18
Triple bonds: C1#C16, C8#C20

SMILES: C#CC/C=C/OCC(=C)CC#C

Atoms in the order of the SMILES: C16, C1, C5, C7, C3, O11, C24, C18, C4, C15, C20, C8

---

S1: at (167.1, 19.9, -42.6)
O2: at (199.9, 54.5, -182.5)
C3: at (-190.9, 141.7, 88.8)
H4: at (-63.2, 82.0, -223.4)
C5: at (-12.0, -36.5, -45.2)
H6: at (-254.9, 214.4, 137.0)
H7: at (220.0, -202.7, -100.3)
C8: at (-166.5, 155.4, -53.8)
C9: at (239.0, -141.4, -12.4)
H10: at (-215.5, 235.4, -107.4)
H11: at (194.7, -185.0, 76.8)
H12: at (-9.6, -130.4, -100.7)
O13: at (-18.3, -161.2, 157.8)
C14: at (-84.5, 70.9, -118.1)
H15: at (-158.4, 28.4, 266.6)
H16: at (345.8, -125.4, 0.2)
C17: at (-54.7, -61.1, 97.9)
C18: at (-137.8, 41.2, 161.3)

Bonds of each atom but hydrogen, with their lengths:
S1: O2 147.8, C5 187.8, C9 179.2
O2: S1 147.8
C3: H6 108.2, C8 145.3, C18 134.8
C5: S1 187.8, H12 109.1, C14 148.7, C17 151.3
C8: C3 145.3, H10 108.0, C14 134.2
C9: S1 179.2, H7 108.8, H11 108.7, H16 108.7
O13: C17 122.2
C14: H4 108.0, C5 148.7, C8 134.2
C17: C5 151.3, O13 122.2, C18 146.3
C18: C3 134.8, H15 108.1, C17 146.3

Double bonds: S1=O2, C3=C18, C8=C14, O13=C17

SMILES: C[S@@](=O)[C@@H]1C=CC=CC1=O

Atoms in the order of the SMILES: C9, S1, O2, C5, C14, C8, C3, C18, C17, O13